Computed enthalpies of isomers (isolated molecules, 298.15 K, machine-learned potential, ±0.2 kcal/mol)

C5H9NO3

isomer: enthalpy above the lowest of these (kcal/mol)
- COC[C@H]1O[C@@H]1C(N)=O: 0.0
- COC[C@H]1O[C@H]1C(N)=O: 1.1

C5H7NO3S

- O=C(/C=C\C[N+](=O)[O-])CS: 0.0
- O=C(/C=C/C[N+](=O)[O-])CS: 0.4